Computed positions (Å), molecules relaxed and distorted. Atoms in the order of the SMILES, hydrogens last

CSC[C@H](C)OC(=O)CN(C)C

149 meV higher:
C1: at (0.690, 1.417, -3.507)
S2: at (1.106, -0.320, -3.751)
C3: at (0.543, -0.982, -2.172)
C4: at (1.481, -0.669, -1.015)
C5: at (2.774, -1.444, -1.066)
O6: at (0.829, -1.053, 0.220)
C7: at (-0.056, -0.176, 0.725)
O8: at (-0.333, 0.877, 0.207)
C9: at (-0.630, -0.710, 2.030)
N10: at (-1.641, 0.084, 2.672)
C11: at (-2.862, 0.206, 1.896)
C12: at (-1.162, 1.371, 3.148)
H13: at (-0.366, 1.522, -3.263)
H14: at (0.894, 1.923, -4.446)
H15: at (1.292, 1.869, -2.723)
H16: at (-0.450, -0.586, -1.965)
H17: at (0.464, -2.063, -2.298)
H18: at (1.663, 0.405, -0.971)
H19: at (3.296, -1.227, -1.996)
H20: at (3.416, -1.173, -0.230)
H21: at (2.571, -2.512, -1.018)
H22: at (-1.025, -1.706, 1.820)
H23: at (0.213, -0.850, 2.711)
H24: at (-3.568, 0.630, 2.467)
H25: at (-2.741, 0.810, 0.989)
H26: at (-3.211, -0.787, 1.612)
H27: at (-1.931, 1.817, 3.777)
H28: at (-0.271, 1.221, 3.758)
H29: at (-0.923, 2.068, 2.339)

Relaxed:
C1: at (0.690, 1.417, -3.507)
S2: at (1.106, -0.320, -3.751)
C3: at (0.543, -0.982, -2.172)
C4: at (1.481, -0.669, -1.015)
C5: at (2.774, -1.444, -1.066)
O6: at (0.829, -1.053, 0.220)
C7: at (-0.056, -0.176, 0.725)
O8: at (-0.333, 0.877, 0.207)
C9: at (-0.630, -0.710, 2.030)
N10: at (-1.641, 0.084, 2.672)
C11: at (-2.862, 0.206, 1.896)
C12: at (-1.162, 1.371, 3.148)
H13: at (-0.366, 1.522, -3.263)
H14: at (0.894, 1.923, -4.446)
H15: at (1.292, 1.869, -2.723)
H16: at (-0.450, -0.586, -1.965)
H17: at (0.464, -2.063, -2.298)
H18: at (1.663, 0.405, -0.971)
H19: at (3.296, -1.227, -1.996)
H20: at (3.416, -1.173, -0.230)
H21: at (2.571, -2.512, -1.018)
H22: at (-1.025, -1.706, 1.820)
H23: at (0.213, -0.850, 2.711)
H24: at (-3.629, 0.666, 2.517)
H25: at (-2.741, 0.810, 0.989)
H26: at (-3.211, -0.787, 1.612)
H27: at (-1.931, 1.817, 3.777)
H28: at (-0.271, 1.221, 3.758)
H29: at (-0.923, 2.068, 2.339)

C#CC/C=C\OCC(=C)CN

8952 meV higher:
C1: at (2.836, -2.149, 1.360)
C2: at (1.804, -2.245, 1.172)
C3: at (0.336, -2.425, 1.045)
C4: at (-0.026, -2.304, -0.231)
C5: at (-0.935, -1.282, -1.005)
O6: at (-1.552, -0.614, 0.109)
C7: at (-1.846, 0.648, -0.453)
C8: at (-0.778, 1.485, -0.891)
C9: at (-0.377, 2.130, -2.067)
C10: at (0.461, 1.804, 0.282)
N11: at (-0.139, 2.376, 1.443)
H12: at (4.107, -1.864, 1.277)
H13: at (-0.253, -1.560, 1.595)
H14: at (-0.019, -3.530, 1.446)
H15: at (0.248, -2.911, -1.110)
H16: at (-1.047, -1.164, -1.972)
H17: at (-2.423, 0.656, -1.286)
H18: at (-2.546, 1.291, 0.191)
H19: at (0.530, 2.689, -2.272)
H20: at (-1.256, 1.850, -2.854)
H21: at (0.776, 0.593, 0.534)
H22: at (1.307, 2.148, -0.454)
H23: at (0.408, 2.331, 2.162)
H24: at (-0.205, 3.307, 1.179)

Relaxed:
C1: at (2.993, -2.137, 1.360)
C2: at (1.810, -2.322, 1.214)
C3: at (0.376, -2.536, 1.012)
C4: at (-0.025, -2.333, -0.422)
C5: at (-0.875, -1.386, -0.814)
O6: at (-1.495, -0.566, 0.078)
C7: at (-1.835, 0.714, -0.455)
C8: at (-0.611, 1.502, -0.823)
C9: at (-0.468, 2.040, -2.034)
C10: at (0.432, 1.645, 0.249)
N11: at (-0.141, 2.307, 1.421)
H12: at (4.034, -1.977, 1.492)
H13: at (-0.186, -1.848, 1.643)
H14: at (0.124, -3.548, 1.335)
H15: at (0.401, -2.979, -1.176)
H16: at (-1.135, -1.236, -1.856)
H17: at (-2.487, 0.595, -1.325)
H18: at (-2.380, 1.211, 0.343)
H19: at (0.402, 2.629, -2.287)
H20: at (-1.221, 1.908, -2.802)
H21: at (0.758, 0.651, 0.557)
H22: at (1.303, 2.158, -0.172)
H23: at (0.475, 2.212, 2.216)
H24: at (-0.249, 3.297, 1.245)